Computed acidities of O=Cc1ncn[nH]1 (gas phase, 298.15 K, ±1.8 kJ/mol)

ion formed	atom	deprotonation enthalpy (kJ/mol)
O=Cc1ncn[n-]1	N	1391